**Computed reaction thermochemistry (isolated molecules, 298.15 K, ±3 kJ/mol)**

reaction: type | reaction enthalpy (kJ/mol)
COC(CC(N)=O)=NCOC(C)=O + [H][H] = COC(CC(N)=O)NCOC(C)=O: hydrogenation of the C=N bond | -60
COC(CC(N)=O)=NCOC(C)=O + ClCl = COC(CC(N)=O)=NCOC(=O)CCl + Cl: chlorination of a saturated carbon | -90
COC(CC(N)=O)=NCOC(C)=O + O = COC(CC(=O)O)=NCOC(C)=O + N: hydrolysis of the C(=O)-N bond | 13
COC(CC(N)=O)=NCOC(C)=O + C = CC + COC(CC(N)=O)=NCOC=O: exchange of groups with methane | 44
COC(CC(N)=O)=NCOC(C)=O + O = CC(=O)O + COC(CC(N)=O)=NCO: hydrolysis of the C(=O)-O bond | 13
CNc1cc[nH]n1 + O[N+](=O)[O-] = CNc1cc([N+](=O)[O-])[nH]n1 + O: nitration of the aromatic ring with nitric acid | -114
CNc1cc[nH]n1 + O[N+](=O)[O-] = CNc1n[nH]cc1[N+](=O)[O-] + O: nitration of the aromatic ring with nitric acid | -136
CNc1cc[nH]n1 + ClCl = ClCNc1cc[nH]n1 + Cl: chlorination of a saturated carbon | -137
CNc1cc[nH]n1 + ClCl = CNc1n[nH]cc1Cl + Cl: chlorination of the aromatic ring | -112
CNc1cc[nH]n1 + ClCl = CNc1cc(Cl)[nH]n1 + Cl: chlorination of the aromatic ring | -112
O=C(CC1CO1)ON=CC1CCC1 + C = C=NOC(=O)CC1CO1 + CC1CCC1: exchange of groups with methane | 32
O=C(CC1CO1)ON=CC1CCC1 + ClCl = O=C(CC1(Cl)CO1)ON=CC1CCC1 + Cl: chlorination of a saturated carbon | -129
O=C(CC1CO1)ON=CC1CCC1 + O = O=C(CC(O)CO)ON=CC1CCC1: opening of the epoxide with water | -104
O=C(CC1CO1)ON=CC1CCC1 + [H][H] = CCC(C)C=NOC(=O)CC1CO1: opening of the four-membered ring with hydrogen | -147
O=C(CC1CO1)ON=CC1CCC1 + ClCl = O=C(CC1OC1Cl)ON=CC1CCC1 + Cl: chlorination of a saturated carbon | -128
O=C(CC1CO1)ON=CC1CCC1 + [H][H] = O=C(CC1CO1)ONCC1CCC1: hydrogenation of the C=N bond | -78
O=C(CC1CO1)ON=CC1CCC1 + C = CC(=O)ON=CC1CCC1 + CC1CO1: exchange of groups with methane | 4
O=C(CC1CO1)ON=CC1CCC1 + [H][H] = CCCCC=NOC(=O)CC1CO1: opening of the four-membered ring with hydrogen | -142
CN(C)C1CC(S(C)(=O)=O)OC1=O + ClCl = CN(C)C1C(=O)OC(S(C)(=O)=O)C1Cl + Cl: chlorination of a saturated carbon | -100
CN(C)C1CC(S(C)(=O)=O)OC1=O + ClCl = CN(C)C1CC(Cl)(S(C)(=O)=O)OC1=O + Cl: chlorination of a saturated carbon | -116
C=C(O)CCF + C = C=CO + CCCF: exchange of groups with methane | 29
C=C(O)CCF + O = CC(O)(O)CCF: addition of water to the C=C bond | -78
C=C(O)CCF + Br = OC(CBr)CCF: addition of hydrogen bromide to the C=C bond | -55
C=C(O)CCF + C=CC=C = OC1(CCF)CC=CCC1: Diels-Alder reaction with 1,3-butadiene | -159
C=C(O)CCF + BrBr = OC(Br)(CBr)CCF: addition of bromine to the C=C bond | -114
C=C(O)CCF + Cl = CC(O)(Cl)CCF: addition of hydrogen chloride to the C=C bond | -75
C=C(O)CCF + O = OCC(O)CCF: addition of water to the C=C bond | -24
C=C(O)CCF + ClCl = C=C(O)C(Cl)CF + Cl: chlorination of a saturated carbon | -114
O=C(O)CC(=O)c1ccccc1 + ClCl = O=C(O)C(Cl)C(=O)c1ccccc1 + Cl: chlorination of a saturated carbon | -91
O=C(O)CC(=O)c1ccccc1 + CO = COC(=O)CC(=O)c1ccccc1 + O: esterification with methanol | -21
O=C(O)CC(=O)c1ccccc1 + CN = CN=C(CC(=O)O)c1ccccc1 + O: imine formation with methylamine | -8
O=C(O)CC(=O)c1ccccc1 + O[N+](=O)[O-] = O=C(O)CC(=O)c1cccc([N+](=O)[O-])c1 + O: nitration of the aromatic ring with nitric acid | -120
O=C(O)CC(=O)c1ccccc1 + NO = O=C(O)CC(=NO)c1ccccc1 + O: oxime formation | -43
O=C(O)CC(=O)c1ccccc1 + ClCl = O=C(O)CC(=O)c1cccc(Cl)c1 + Cl: chlorination of the aromatic ring | -118
O=C(O)CC(=O)c1ccccc1 + O[N+](=O)[O-] = O=C(O)CC(=O)c1ccccc1[N+](=O)[O-] + O: nitration of the aromatic ring with nitric acid | -97
O=C(O)CC(=O)c1ccccc1 + CN = CNC(=O)CC(=O)c1ccccc1 + O: condensation of the acid with methylamine | -38